# Reaction enthalpies from bond strengths (computed, gas phase, 298.15 K, bond dissociation enthalpies in kcal/mol, from a machine-learned potential, ±0.6 kcal/mol)

N#CC(NC(=O)c1ccccc1)[N+](=O)[O-] + CCl -> C + N#CC(NC(=O)c1cccc(Cl)c1)[N+](=O)[O-]
Broken: H-C in N#CC(NC(=O)c1ccccc1)[N+](=O)[O-] 113.4, C-Cl in CCl 83.6
Formed: H-C in C 104.7, C-Cl in N#CC(NC(=O)c1cccc(Cl)c1)[N+](=O)[O-] 96.5
ΔH = 197.0 - 201.2 = -4.2 kcal/mol